## Enthalpies of isomers of C11H16N2O2, computed (isolated molecules, 298.15 K, ±3 kJ/mol)

| isomer | enthalpy above the lowest of these (kJ/mol) |
| --- | --- |
| C#C[C@H](O)C[N@]1[C@H]2C[C@H](N(O)C=C)C[C@H]21 | 492 |
| CN(C)CCCc1ccc([N+](=O)[O-])cc1 | 277 |
| CO/C(CCN)=N/COc1ccccc1 | 85 |
| CN(C)COC(=O)c1cccc(CN)c1 | 0 |